**Reaction thermochemistry (calculated, isolated molecules, 298.15 K, ±0.6 kcal/mol)**

reaction                                                         type                               ΔH (kcal/mol)
O=C(CCO)NCCl + methane (C) → 1-propanol (CCCO) + O=CNCCl         exchange of groups with methane    12.6
O=C(CCO)NCCl + water (O) → O=C(CCO)NCO + hydrogen chloride (Cl)  exchange of chlorine for hydroxyl  2.0